## Enthalpies of isomers (computed, isolated molecules, 298.15 K)

### C10H13N2OP (±0.03 eV)

| isomer | enthalpy above the lowest of these (eV) |
| --- | --- |
| CP(C)C[C@@](O)(C#N)c1ccncc1 | 0.237 |
| CP(C)[C@@](O)(C#N)Cc1ccncc1 | 0.217 |
| CP(C)[C@@H]1NC(=O)[C@H]1c1ccncc1 | 0.152 |
| CP(C)[C@@H]1C(=O)N[C@H]1c1ccncc1 | 0.000 |

### C6H14BrN2OP (±0.009 eV)

| isomer | enthalpy above the lowest of these (eV) |
| --- | --- |
| CN1C[C@@](N)(P(C)C)[C@@H](Br)O1 | 0.039 |
| CN1C[C@@](N)(P(C)C)[C@H](Br)O1 | 0.000 |

### C5H9NO3S (±0.009 eV)

| isomer | enthalpy above the lowest of these (eV) |
| --- | --- |
| CC(=O)[C@@H]1N[C@@H]1S(C)(=O)=O | 0.182 |
| CC(=O)[C@@H]1N[C@H]1S(C)(=O)=O | 0.000 |

### C5H11N3O2S (±0.02 eV)

| isomer | enthalpy above the lowest of these (eV) |
| --- | --- |
| CC(=O)ONC(=S)NN(C)C | 1.120 |
| CN(C)CS(=O)(=O)NCC#N | 0.107 |
| C[C@@H]1C[C@@]2(S(N)(=O)=O)N[C@H]2N1 | 0.000 |

### C13H15BrO (±0.011 eV)

| isomer | enthalpy above the lowest of these (eV) |
| --- | --- |
| C=C[C@@H](Br)OC/C=C\c1ccc(C)cc1 | 0.101 |
| C=C[C@@H](Br)OC/C=C/c1ccc(C)cc1 | 0.000 |

### C10H18O2 (±0.01 eV)

| isomer | enthalpy above the lowest of these (eV) |
| --- | --- |
| COC/C=C\C(=O)CC(C)(C)C | 0.047 |
| COC/C=C/C(=O)CC(C)(C)C | 0.000 |

### C7H12FNO (±0.009 eV)

| isomer | enthalpy above the lowest of these (eV) |
| --- | --- |
| C/N=C(/CF)CCC(C)=O | 0.065 |
| C/N=C(\CF)CCC(C)=O | 0.000 |

### C14H18F2OS (±0.03 eV)

| isomer | enthalpy above the lowest of these (eV) |
| --- | --- |
| O[C@@H](C[C@H]1CC[C@H](C(F)F)CS1)c1ccccc1 | 0.318 |
| CCOC(F)(F)[C@@H]1Cc2ccccc2[C@@H](SC)C1 | 0.000 |